Enthalpies of isomers (calculated, gas phase, 298.15 K, machine-learned potential, ±0.012 eV)

**C12H11NO**

| isomer | ΔH relative to the lowest isomer listed (eV) |
| --- | --- |
| O=C/C=C/C=C/C=C/c1ccncc1 | 0.000 |
| O=C/C=C/C=C\C=C\c1ccncc1 | 0.076 |
| O=C/C=C/C=C/C=C\c1ccncc1 | 0.171 |
| O=C/C=C/C=C\C=C/c1ccncc1 | 0.189 |

**C11H13N3O3**

| isomer | ΔH relative to the lowest isomer listed (eV) |
| --- | --- |
| N#C/C=C\c1cc(O[C@@]2(N)CCCOC2)no1 | 0.000 |
| N#C/C=C/c1cc(O[C@@]2(N)CCCOC2)no1 | 0.031 |

**C8H12O2**

| isomer | ΔH relative to the lowest isomer listed (eV) |
| --- | --- |
| COC(=O)[C@H]1[C@@H]2CCC[C@@H]21 | 0.000 |
| CC(=O)O[C@H]1[C@@H]2CCC[C@@H]21 | 0.100 |

**C17H25NO**

| isomer | ΔH relative to the lowest isomer listed (eV) |
| --- | --- |
| C=C[C@@H]1CC[C@H](/N=C/c2ccoc2C)CC[C@@H](C)C1 | 0.000 |
| C=C[C@@H]1CC[C@@H](/N=C/c2ccoc2C)CC[C@@H](C)C1 | 0.015 |
| C=C[C@@H]1CC[C@@H](/N=C\c2ccoc2C)CC[C@H](C)C1 | 0.146 |
| C=C[C@@H]1CC[C@@H](/N=C\c2ccoc2C)CC[C@@H](C)C1 | 0.200 |